Enthalpies of isomers of C13H22ClFN4OS2Si (calculated, isolated molecules, 298.15 K, machine-learned potential, ±0.3 kcal/mol):

isomer: ΔH relative to the lowest isomer listed (kcal/mol)
CO[C@]1(Cl)CS[C@H]([Si](C)(C)C)N[C@@]1(F)Sc1ncccc1NN: 0.5
CO[C@]1(Cl)CS[C@@H]([Si](C)(C)C)N[C@]1(F)Sc1ncccc1NN: 1.0
CO[C@]1(Cl)CS[C@H]([Si](C)(C)C)N[C@]1(F)Sc1ncccc1NN: 0.0
CO[C@]1(Cl)CS[C@@H]([Si](C)(C)C)N[C@@]1(F)Sc1ncccc1NN: 1.9